## Geometry (computed, isolated molecules, Å, at the energy minimum)

21
C5H9NO5S
H 2.727 -0.820 1.295
C 0.145 0.224 1.453
O -2.600 0.022 -0.515
O 0.051 -1.669 0.022
H -1.343 2.148 -0.418
H -0.942 0.213 1.511
H -2.741 -1.682 -2.052
S 0.623 1.601 0.407
H 1.870 -1.757 2.515
C 0.667 -1.089 0.889
H 0.580 0.455 2.424
N -0.483 1.753 -0.775
H 2.255 -2.506 0.943
O -1.984 -1.151 -2.329
O 0.496 2.776 1.202
C -1.848 -0.168 -1.436
O 1.856 1.229 -0.209
C -0.671 0.718 -1.770
H -0.856 1.175 -2.743
C 1.966 -1.587 1.442
H 0.231 0.118 -1.860
SMILES: CC(=O)CS(=O)(=O)NCC(=O)O

16
C5H6FN3O
H -1.889 -1.425 1.956
N -1.350 -0.807 1.374
H 1.349 -1.992 -1.246
N -0.959 1.427 0.703
O -2.598 0.878 2.210
H 0.486 2.831 -0.619
C 0.289 -0.431 -0.258
H -0.250 -2.349 0.521
C -1.697 0.557 1.465
C -0.031 0.969 -0.097
C 1.269 -0.907 -1.263
H 1.577 1.622 -1.161
N 0.653 1.867 -0.851
F 2.543 -0.385 -0.999
C -0.405 -1.279 0.534
H 1.012 -0.577 -2.269
SMILES: Nc1nc(=O)[nH]cc1CF

20
C6H8F2O4
C 0.538 -0.364 -1.136
O 1.605 -0.420 -0.580
O -0.265 -0.512 3.230
H 0.904 0.124 1.657
H -1.496 0.048 -0.693
H -1.160 -1.644 -1.048
H 1.284 0.669 -4.079
O 0.370 0.037 -2.398
C -0.785 -0.762 -0.531
F -2.211 1.088 1.744
F -0.502 1.923 0.668
O -1.117 -2.125 1.385
C 1.582 0.407 -3.072
H 2.278 -0.427 -3.078
C -0.143 -0.048 1.920
H 2.042 1.255 -2.572
H -0.656 1.924 2.663
H -0.690 -1.378 3.166
C -0.709 -1.076 0.941
C -0.869 1.282 1.812
SMILES: COC(=O)CC(=O)[C@H](O)C(F)F